Relaxed molecules: computed positions (Å); atoms in the order of the SMILES, hydrogens last

Positions:
F1 -0.59 0.15 -2.83
C2 -1.24 -0.05 -1.68
F3 -1.94 -1.17 -1.81
F4 -2.09 0.96 -1.50
C5 -0.29 -0.12 -0.52
C6 -0.17 0.65 0.58
C7 0.92 0.04 1.26
S8 1.60 0.56 2.78
N9 1.39 -1.00 0.61
O10 0.61 -1.11 -0.54
H11 -0.75 1.50 0.86
H12 2.53 -0.40 2.80

Bonds of each atom but hydrogen, with their lengths:
F1: C2 1.34
C2: F1 1.34, F3 1.33, F4 1.33, C5 1.50
F3: C2 1.33
F4: C2 1.33
C5: C2 1.50, C6 1.35, O10 1.34
C6: C5 1.35, C7 1.42, H11 1.07
C7: C6 1.42, S8 1.74, N9 1.31
S8: C7 1.74, H12 1.34
N9: C7 1.31, O10 1.39
O10: C5 1.34, N9 1.39

Aromatic bonds: C5:C6, C5:O10, C6:C7, C7:N9, N9:O10

SMILES: FC(F)(F)c1cc(S)no1

---

Positions:
N1 0.00 1.68 -1.51
N2 0.28 0.58 -0.68
C3 -0.21 -0.62 -1.16
C4 -0.30 -1.71 -0.38
C5 0.14 -1.61 1.00
C6 0.38 -0.41 1.54
C7 0.08 0.83 0.74
H8 0.75 2.35 -1.41
H9 -0.86 2.14 -1.19
H10 -0.43 -0.61 -2.22
H11 -0.61 -2.65 -0.81
H12 0.31 -2.51 1.57
H13 0.71 -0.30 2.56
H14 -0.97 1.17 0.92
H15 0.73 1.66 1.04

Bonds of each atom but hydrogen, with their lengths:
N1: N2 1.41, H8 1.01, H9 1.03
N2: N1 1.41, C3 1.38, C7 1.46
C3: N2 1.38, C4 1.34, H10 1.08
C4: C3 1.34, C5 1.45, H11 1.08
C5: C4 1.45, C6 1.34, H12 1.08
C6: C5 1.34, C7 1.51, H13 1.08
C7: N2 1.46, C6 1.51, H14 1.12, H15 1.10

Double bonds: C3=C4, C5=C6

SMILES: NN1C=CC=CC1

---

Positions:
C1 1.73 -1.38 2.86
O2 1.98 -0.01 2.58
C3 1.00 0.56 1.82
O4 1.08 0.02 0.48
C5 0.23 0.57 -0.40
O6 -0.57 1.42 -0.13
C7 0.47 -0.02 -1.78
O8 -0.52 0.34 -2.70
O9 -1.70 -0.39 -2.27
C10 -2.76 0.55 -2.34
H11 0.76 -1.50 3.35
H12 2.52 -1.70 3.54
H13 1.76 -1.98 1.96
H14 -0.01 0.35 2.19
H15 1.17 1.63 1.78
H16 0.56 -1.11 -1.69
H17 1.40 0.37 -2.17
H18 -2.58 1.37 -1.64
H19 -3.65 -0.01 -2.07
H20 -2.86 0.93 -3.36

Bonds of each atom but hydrogen, with their lengths:
C1: O2 1.42, H11 1.09, H12 1.09, H13 1.08
O2: C1 1.42, C3 1.36
C3: O2 1.36, O4 1.45, H14 1.10, H15 1.08
O4: C3 1.45, C5 1.34
C5: O4 1.34, O6 1.20, C7 1.52
O6: C5 1.20
C7: C5 1.52, O8 1.40, H16 1.10, H17 1.08
O8: C7 1.40, O9 1.45
O9: O8 1.45, C10 1.42
C10: O9 1.42, H18 1.09, H19 1.09, H20 1.09

Double bond: C5=O6

SMILES: COCOC(=O)COOC